Calculated forces (±0.2 kcal/mol/Å), one bond to hydrogen stretched or pressed. Atoms in the order of the SMILES, hydrogens last

| molecule | bond | relaxed length (Å) | length (Å) | force on H, away from its neighbour (kcal/mol/Å) | energy above the relaxed shape (kcal/mol) |
| --- | --- | --- | --- | --- | --- |
| C=C[C@H](CN)CO | C3–H11 | 1.095 | 0.963 | 143.4 | 8.3 |